# Conformers (computed, gas phase, atoms numbered as in the SMILES, hydrogens last, machine-learned potential, ±0.4 kJ/mol)

## COP(OC)OCC(N)=O

conformer	shape	relative energy (kJ/mol)
1	C1-O2-P3-O4 80°; O2-P3-O4-C5 52°; O2-P3-O6-C7 104°; P3-O6-C7-C8 -104°; O6-C7-C8-N9 12°; hydrogen bond N9-H···O2 2.14 Å	0.0
2	C1-O2-P3-O4 74°; O2-P3-O4-C5 -175°; O2-P3-O6-C7 -48°; P3-O6-C7-C8 -160°; O6-C7-C8-N9 2°	2.8
3	C1-O2-P3-O4 -71°; O2-P3-O4-C5 172°; O2-P3-O6-C7 49°; P3-O6-C7-C8 -112°; O6-C7-C8-N9 -5°	4.3

## CC(=O)C[C@H](Cl)CO

conformer	shape	relative energy (kJ/mol)
1	C1-C2-C4-C5 -108°; C2-C4-C5-Cl6 71°; C4-C5-C7-O8 -49°; C5-C7-O8-H17 82°; hydrogen bond O8-H···O3 2.10 Å	0.0
2	C1-C2-C4-C5 -170°; C2-C4-C5-Cl6 -169°; C4-C5-C7-O8 56°; C5-C7-O8-H17 64°	0.1
3	C1-C2-C4-C5 -161°; C2-C4-C5-Cl6 -160°; C4-C5-C7-O8 -49°; C5-C7-O8-H17 -56°	4.0
4	C1-C2-C4-C5 133°; C2-C4-C5-Cl6 -67°; C4-C5-C7-O8 57°; C5-C7-O8-H17 63°	4.3
5	C1-C2-C4-C5 153°; C2-C4-C5-Cl6 -75°; C4-C5-C7-O8 -62°; C5-C7-O8-H17 -75°	7.9

## O/C(=C\C(F)(F)F)CC1CC1

conformer	shape	relative energy (kJ/mol)
1	H12-O1-C2-C3 0°; C2-C3-C4-F5 1°; O1-C2-C8-C9 -174°; C2-C8-C9-C10 -84°	0.0
2	H12-O1-C2-C3 0°; C2-C3-C4-F5 -3°; O1-C2-C8-C9 -65°; C2-C8-C9-C10 -82°	1.2
3	H12-O1-C2-C3 -1°; C2-C3-C4-F5 -1°; O1-C2-C8-C9 -71°; C2-C8-C9-C10 155°	2.9
4	H12-O1-C2-C3 0°; C2-C3-C4-F5 2°; O1-C2-C8-C9 -82°; C2-C8-C9-C10 33°	7.2
5	H12-O1-C2-C3 -170°; C2-C3-C4-F5 63°; O1-C2-C8-C9 -47°; C2-C8-C9-C10 158°	11.6

## CC(=O)CSSC[N+](=O)[O-]

conformer	shape	relative energy (kJ/mol)
1	C1-C2-C4-S5 -173°; C2-C4-S5-S6 83°; C4-S5-S6-C7 -80°; S5-S6-C7-N8 96°; S6-C7-N8-O9 -13°	0.0
2	C1-C2-C4-S5 78°; C2-C4-S5-S6 74°; C4-S5-S6-C7 -83°; S5-S6-C7-N8 -55°; S6-C7-N8-O9 -78°	3.8
3	C1-C2-C4-S5 -126°; C2-C4-S5-S6 51°; C4-S5-S6-C7 87°; S5-S6-C7-N8 -79°; S6-C7-N8-O9 101°	8.3
4	C1-C2-C4-S5 72°; C2-C4-S5-S6 40°; C4-S5-S6-C7 63°; S5-S6-C7-N8 56°; S6-C7-N8-O9 77°	8.9
5	C1-C2-C4-S5 -89°; C2-C4-S5-S6 158°; C4-S5-S6-C7 -91°; S5-S6-C7-N8 79°; S6-C7-N8-O9 -91°	10.4